# Isomers, computed (isolated molecules, 298.15 K)

## C11H17NS (±2 kJ/mol)

{"isomer": "CC(C)c1ccccc1N(C)CS", "relative_enthalpy_kj_per_mol": 49}
{"isomer": "CSCNc1cccc(C(C)C)c1", "relative_enthalpy_kj_per_mol": 26}
{"isomer": "CC(C)(C)c1cccc(CN)c1S", "relative_enthalpy_kj_per_mol": 20}
{"isomer": "CC(C)N(C)[C@H]1CCc2ccsc21", "relative_enthalpy_kj_per_mol": 84}
{"isomer": "Cc1ccc(CSCN(C)C)cc1", "relative_enthalpy_kj_per_mol": 58}
{"isomer": "c1nc(CCCC2CCCC2)cs1", "relative_enthalpy_kj_per_mol": 21}
{"isomer": "CSCCc1cccc(N(C)C)c1", "relative_enthalpy_kj_per_mol": 62}
{"isomer": "CSc1cccc(C(C)(C)C)c1N", "relative_enthalpy_kj_per_mol": 0}

## C9H12N2O2 (±1 kJ/mol)

{"isomer": "COc1ccc(/C(CN)=N\\O)cc1", "relative_enthalpy_kj_per_mol": 4}
{"isomer": "COc1ccc(/C(CN)=N/O)cc1", "relative_enthalpy_kj_per_mol": 0}

## C12H13NO3 (±1.1 kJ/mol)

{"isomer": "Nc1ccc([C@H]2CC[C@H](C(=O)O)C2=O)cc1", "relative_enthalpy_kj_per_mol": 0}
{"isomer": "Nc1ccc([C@H]2CC[C@@H](C(=O)O)C2=O)cc1", "relative_enthalpy_kj_per_mol": 1}

## C16H22N2O (±3 kJ/mol)

{"isomer": "O=C(c1ccncn1)[C@H]1CCCC[C@@H]2CCCC[C@H]21", "relative_enthalpy_kj_per_mol": 115}
{"isomer": "O=C(Nc1ccccn1)[C@H]1CCC[C@H]2CCCC[C@@H]21", "relative_enthalpy_kj_per_mol": 0}
{"isomer": "O=C(N[C@H]1CCC[C@H]2CCC[C@H]2C1)c1ccccn1", "relative_enthalpy_kj_per_mol": 51}

## C6H9FO3 (±0.8 kJ/mol)

{"isomer": "O=C(O)C[C@H](O)/C=C/CF", "relative_enthalpy_kj_per_mol": 0}
{"isomer": "O=C(O)C[C@H](O)/C=C\\CF", "relative_enthalpy_kj_per_mol": 9}

## C16H29N (±3 kJ/mol)

{"isomer": "C[C@H]([C@H]1CC[C@]2(C)CCC[C@H]12)[C@@H]1CCCCN1", "relative_enthalpy_kj_per_mol": 0}
{"isomer": "C1CC[C@H]2C[C@H]3CCCCNC[C@@H]3C[C@@H]2CC1", "relative_enthalpy_kj_per_mol": 34}
{"isomer": "C1CC[C@H]2C[C@@H]3CCNCC[C@H]3CCC[C@H]2C1", "relative_enthalpy_kj_per_mol": 52}

## C8H9NO3 (±0.9 kJ/mol)

{"isomer": "CC(=O)/C=C/C=C\\C=C\\[N+](=O)[O-]", "relative_enthalpy_kj_per_mol": 7}
{"isomer": "CC(=O)/C=C/C=C/C=C\\[N+](=O)[O-]", "relative_enthalpy_kj_per_mol": 8}
{"isomer": "CC(=O)/C=C/C=C\\C=C/[N+](=O)[O-]", "relative_enthalpy_kj_per_mol": 17}
{"isomer": "CC(=O)/C=C/C=C/C=C/[N+](=O)[O-]", "relative_enthalpy_kj_per_mol": 0}

## C7H6O4 (±2 kJ/mol)

{"isomer": "C#C[C@H]1C[C@H](C(=O)O)OC1=O", "relative_enthalpy_kj_per_mol": 126}
{"isomer": "CC(=O)CC1=CC(=O)OC1=O", "relative_enthalpy_kj_per_mol": 0}
{"isomer": "C#C[C@H]1C[C@H](C(=O)O)C(=O)O1", "relative_enthalpy_kj_per_mol": 118}
{"isomer": "O=C(O)CC(=O)c1ccco1", "relative_enthalpy_kj_per_mol": 33}
{"isomer": "C#CC(=O)CC(=O)CC(=O)O", "relative_enthalpy_kj_per_mol": 172}
{"isomer": "C#CCC(=O)CC(=O)C(=O)O", "relative_enthalpy_kj_per_mol": 176}
{"isomer": "CC#CC(=O)CC(=O)C(=O)O", "relative_enthalpy_kj_per_mol": 169}
{"isomer": "C#CC(=O)CC(=O)C(=O)OC", "relative_enthalpy_kj_per_mol": 242}